Computed bond lengths and angles (gas phase, atoms numbered as in the SMILES, hydrogens last)

O=C(NC1CCCC1)c1[nH]ccc1S(=O)(=O)Nc1ccccn1

bond: length (Å)
O1=C2: 1.230
C2-N3: 1.337
N3-C4: 1.446
C4-C5: 1.526
C5-C6: 1.542
C6-C7: 1.549
C7-C8: 1.528
C2-C9: 1.492
C9:N10: 1.357
N10:C11: 1.360
C11:C12: 1.371
C12:C13: 1.422
C13-S14: 1.733
S14=O15: 1.432
S14=O16: 1.422
S14-N17: 1.650
N17-C18: 1.411
C18:C19: 1.394
C19:C20: 1.385
C20:C21: 1.390
C21:C22: 1.386
C22:N23: 1.336
C8-C4: 1.527
C13:C9: 1.395
N23:C18: 1.329

angle: value (degrees)
O1-C2-N3: 123.8
O1-C2-C9: 117.7
N3-C2-C9: 118.4
C2-N3-C4: 121.2
N3-C4-C5: 112.0
N3-C4-C8: 115.2
C5-C4-C8: 103.0
C4-C5-C6: 104.6
C5-C6-C7: 105.9
C6-C7-C8: 104.9
C7-C8-C4: 102.1
C2-C9-N10: 113.6
C2-C9-C13: 140.3
N10-C9-C13: 106.1

CN[C@]1(C)SC[C@H](OC)[C@H]1C/C=C\SC

bond: length (Å)
C1-N2: 1.455
N2-C3: 1.449
C3-C4: 1.521
C3-S5: 1.873
S5-C6: 1.819
C6-C7: 1.523
C7-O8: 1.422
O8-C9: 1.414
C7-C10: 1.531
C10-C11: 1.538
C11-C12: 1.500
C12=C13: 1.338
C13-S14: 1.750
S14-C15: 1.802
C10-C3: 1.542

angle: value (degrees)
C1-N2-C3: 115.9
N2-C3-C4: 109.6
N2-C3-S5: 113.7
N2-C3-C10: 107.9
C4-C3-S5: 107.8
C4-C3-C10: 114.5
S5-C3-C10: 103.3
C3-S5-C6: 94.3
S5-C6-C7: 108.1
C6-C7-O8: 107.8
C6-C7-C10: 107.4
O8-C7-C10: 113.1
C7-O8-C9: 112.7
C7-C10-C11: 110.3

CN[C@]1(C)SC[C@H](OC)[C@@H]1C/C=C/SC

bond: length (Å)
C1-N2: 1.459
N2-C3: 1.444
C3-C4: 1.525
C3-S5: 1.890
S5-C6: 1.813
C6-C7: 1.517
C7-O8: 1.410
O8-C9: 1.412
C7-C10: 1.538
C10-C11: 1.538
C11-C12: 1.501
C12=C13: 1.337
C13-S14: 1.744
S14-C15: 1.794
C10-C3: 1.541

angle: value (degrees)
C1-N2-C3: 115.1
N2-C3-C4: 109.3
N2-C3-S5: 112.0
N2-C3-C10: 111.6
C4-C3-S5: 108.9
C4-C3-C10: 110.9
S5-C3-C10: 104.0
C3-S5-C6: 94.6
S5-C6-C7: 105.2
C6-C7-O8: 108.3
C6-C7-C10: 106.6
O8-C7-C10: 114.8
C7-O8-C9: 112.8
C7-C10-C11: 110.4

CN[C@]1(C)SC[C@@H](OC)[C@H]1C/C=C/SC

bond: length (Å)
C1-N2: 1.455
N2-C3: 1.446
C3-C4: 1.523
C3-S5: 1.876
S5-C6: 1.811
C6-C7: 1.527
C7-O8: 1.413
O8-C9: 1.409
C7-C10: 1.520
C10-C11: 1.530
C11-C12: 1.499
C12=C13: 1.337
C13-S14: 1.744
S14-C15: 1.793
C10-C3: 1.543

angle: value (degrees)
C1-N2-C3: 118.2
N2-C3-C4: 107.1
N2-C3-S5: 114.1
N2-C3-C10: 110.1
C4-C3-S5: 107.3
C4-C3-C10: 114.2
S5-C3-C10: 104.2
C3-S5-C6: 94.8
S5-C6-C7: 106.3
C6-C7-O8: 113.3
C6-C7-C10: 105.8
O8-C7-C10: 109.0
C7-O8-C9: 113.3
C7-C10-C11: 114.6

CCOCOCF

bond: length (Å)
C1-C2: 1.508
C2-O3: 1.424
O3-C4: 1.387
C4-O5: 1.418
O5-C6: 1.377
C6-F7: 1.383

angle: value (degrees)
C1-C2-O3: 107.9
C2-O3-C4: 113.2
O3-C4-O5: 112.6
C4-O5-C6: 113.0
O5-C6-F7: 110.3

CSC[Si@](C)(CCCO)c1cc[nH]c1

bond: length (Å)
C1-S2: 1.800
S2-C3: 1.802
C3-Si4: 1.894
Si4-C5: 1.866
Si4-C6: 1.877
C6-C7: 1.532
C7-C8: 1.520
C8-O9: 1.417
Si4-C10: 1.848
C10:C11: 1.434
C11:C12: 1.371
C12:N13: 1.370
N13:C14: 1.366
C14:C10: 1.381

angle: value (degrees)
C1-S2-C3: 100.3
S2-C3-Si4: 110.5
C3-Si4-C5: 108.1
C3-Si4-C6: 111.6
C3-Si4-C10: 107.0
C5-Si4-C6: 108.1
C5-Si4-C10: 111.4
C6-Si4-C10: 110.6
Si4-C6-C7: 117.7
C6-C7-C8: 114.2
C7-C8-O9: 113.6
Si4-C10-C11: 127.3
Si4-C10-C14: 127.1
C11-C10-C14: 105.6